Conformers of CS[C@H]1CS[C@](C(N)=O)([C@H](C(C)C)[C@H](CCO)C(=O)O)[C@@H]1Cl, computed (isolated molecules, atoms numbered as in the SMILES, hydrogens last, ±0.1 kcal/mol):

conformer	shape	relative energy (kcal/mol)
1	C1-S2-C3-C4 72°; S5-C6-C7-N8 -22°; C6-C7-N8-H29 173°; S5-C6-C10-C11 178°; C6-C10-C11-C12 144°	0.00
2	C1-S2-C3-C4 180°; S5-C6-C7-N8 -34°; C6-C7-N8-H29 27°; S5-C6-C10-C11 171°; C6-C10-C11-C12 61°	0.74
3	C1-S2-C3-C4 74°; S5-C6-C7-N8 -50°; C6-C7-N8-H29 -19°; S5-C6-C10-C11 174°; C6-C10-C11-C12 154°; hydrogen bond N8-H···O19 2.04 Å	1.36
4	C1-S2-C3-C4 -73°; S5-C6-C7-N8 19°; C6-C7-N8-H29 178°; S5-C6-C10-C11 70°; C6-C10-C11-C12 142°	1.42
5	C1-S2-C3-C4 -61°; S5-C6-C7-N8 -43°; C6-C7-N8-H29 22°; S5-C6-C10-C11 -175°; C6-C10-C11-C12 -93°	1.86